Computed enthalpies of isomers (gas phase, 298.15 K)

C9H13N3S2 (±3 kJ/mol)

| isomer | relative enthalpy (kJ/mol) |
| --- | --- |
| S[C@@H]1SCCC[C@@H]1/C=N/c1ncc[nH]1 | 0 |
| C=C[C@@H]1CCC[C@@H](Sc2nncs2)N1 | 105 |

C9H14NPS (±0.9 kJ/mol)

| isomer | relative enthalpy (kJ/mol) |
| --- | --- |
| C/N=C(\Cc1cccs1)P(C)C | 0 |
| C/N=C(/Cc1cccs1)P(C)C | 2 |

C9H12OS (±0.9 kJ/mol)

| isomer | relative enthalpy (kJ/mol) |
| --- | --- |
| C#CC/C=C/[C@@H]1C[C@@H]1[S@](C)=O | 10 |
| C#CC/C=C/[C@@H]1C[C@H]1[S@](C)=O | 0 |
| C#CC/C=C\[C@@H]1C[C@@H]1[S@@](C)=O | 13 |
| C#CC/C=C/[C@@H]1C[C@@H]1[S@@](C)=O | 8 |

C5H11NOS (±0.8 kJ/mol)

| isomer | relative enthalpy (kJ/mol) |
| --- | --- |
| CN[C@@H](CO)[C@H]1CS1 | 5 |
| CN[C@@H](CO)[C@@H]1CS1 | 0 |